# Proton affinity by substituent (computed, isolated molecules, 298.15 K, ±0.5 kcal/mol)

substituent: molecule, product, proton affinity (kcal/mol)
cyano: N#CC(=O)CC(=O)C(F)F, N#CC(=[OH+])CC(=O)C(F)F, 176.5
H: O=CCC(=O)C(F)F, O=C(CC=[OH+])C(F)F, 188.6
hydroxy: O=C(O)CC(=O)C(F)F, O=C(CC(O)=[OH+])C(F)F, 193.1
methoxymethyl: COCC(=O)CC(=O)C(F)F, COCC(=[OH+])CC(=O)C(F)F, 196.7
acetoxy: CC(=O)OC(=O)CC(=O)C(F)F, CC(=O)OC(=[OH+])CC(=O)C(F)F, 197.6
2-hydroxyethyl: O=C(CCO)CC(=O)C(F)F, O=C(CC(=[OH+])CCO)C(F)F, 202.5